Distorted molecules: calculated positions (Å), relaxed positions (Å), forces (kJ/mol/Å, ±0.9) and work on the way back, half of force times distance (kJ/mol); atoms in the order of the SMILES, hydrogens last

CC(C)(C)C1=CCC[C@H]1C=O

Positions:
C1 -1.241 -2.034 -0.699
C2 -0.509 -0.700 -0.955
C3 -1.370 0.223 -1.811
C4 0.802 -1.053 -1.752
C5 -0.143 -0.002 0.352
C6 -0.516 -0.378 1.547
C7 -0.020 0.606 2.621
C8 0.323 1.832 1.750
C9 0.658 1.339 0.351
C10 2.121 1.006 0.257
O11 2.892 1.522 -0.516
H12 -1.472 -2.530 -1.642
H13 -0.613 -2.731 -0.135
H14 -2.146 -1.846 -0.229
H15 -1.612 -0.312 -2.762
H16 -2.279 0.399 -1.371
H17 -0.888 1.128 -2.093
H18 0.595 -1.591 -2.675
H19 1.340 -0.123 -1.977
H20 1.490 -1.633 -1.139
H21 -0.996 -1.317 1.824
H22 -0.789 0.778 3.346
H23 0.849 0.171 3.157
H24 -0.521 2.489 1.684
H25 1.178 2.409 2.178
H26 0.383 1.985 -0.415
H27 2.504 0.304 1.015

Relaxed positions:
C1 -1.230 -2.017 -0.706
C2 -0.480 -0.715 -0.971
C3 -1.361 0.193 -1.837
C4 0.808 -1.028 -1.739
C5 -0.159 -0.005 0.321
C6 -0.487 -0.384 1.564
C7 -0.026 0.589 2.613
C8 0.341 1.827 1.780
C9 0.646 1.286 0.365
C10 2.125 1.003 0.263
O11 2.874 1.515 -0.533
H12 -1.457 -2.510 -1.653
H13 -0.631 -2.701 -0.105
H14 -2.170 -1.834 -0.187
H15 -1.606 -0.310 -2.774
H16 -2.293 0.433 -1.324
H17 -0.854 1.126 -2.084
H18 0.568 -1.565 -2.658
H19 1.346 -0.122 -2.014
H20 1.475 -1.657 -1.146
H21 -1.016 -1.294 1.808
H22 -0.794 0.805 3.356
H23 0.836 0.196 3.159
H24 -0.522 2.489 1.710
H25 1.167 2.402 2.199
H26 0.389 1.995 -0.421
H27 2.508 0.283 1.012

Forces:
C1 165.0 12.3 -100.5
C2 120.9 -80.5 -32.7
C3 118.5 -192.7 -178.9
C4 -20.9 96.2 71.2
C5 -4.5 45.9 -257.5
C6 38.4 -10.8 230.1
C7 23.3 -91.8 -96.2
C8 137.5 54.2 116.8
C9 -15.9 -280.4 137.9
C10 21.6 54.6 13.6
O11 2.6 -4.0 -20.9
H12 7.5 12.9 -13.8
H13 -19.7 21.9 11.5
H14 -166.0 12.1 114.8
H15 26.1 33.4 52.4
H16 -208.3 67.3 123.8
H17 42.4 75.7 -2.2
H18 -12.1 3.8 1.3
H19 -12.7 -20.7 -25.9
H20 -12.8 -22.3 3.8
H21 0.8 34.7 -26.5
H22 -32.6 35.8 45.6
H23 -33.4 34.2 -27.8
H24 -46.9 33.7 3.7
H25 -66.8 -23.5 -20.9
H26 -39.7 116.8 -129.0
H27 -12.1 -19.0 6.3

Work:
C1 1.4
C2 2.6
C3 5.7
C4 1.6
C5 4.0
C6 2.5
C7 1.1
C8 2.9
C9 8.5
C10 0.0
O11 0.2
H12 0.3
H13 0.7
H14 4.5
H15 -0.2
H16 5.5
H17 0.6
H18 0.2
H19 0.4
H20 0.4
H21 0.6
H22 0.8
H23 0.6
H24 0.1
H25 0.2
H26 0.9
H27 0.2

Sum of the work: 46.1 kJ/mol. Energy above the relaxed shape: 45.6 kJ/mol

C=CCCO[SiH2]N(C)C

Positions:
C1 -2.312 1.017 -1.104
C2 -0.989 1.025 -1.257
C3 -0.265 0.353 -2.380
C4 0.644 -0.770 -1.902
O5 1.666 -0.260 -1.060
Si6 1.850 -0.766 0.492
N7 0.667 -0.300 1.621
C8 0.343 0.872 2.250
C9 -0.534 -1.068 1.879
H10 -2.958 0.521 -1.818
H11 -2.787 1.511 -0.268
H12 -0.372 1.532 -0.525
H13 0.353 1.079 -2.912
H14 -0.984 -0.059 -3.092
H15 1.118 -1.251 -2.759
H16 0.047 -1.526 -1.380
H17 1.832 -2.244 0.495
H18 3.129 -0.164 0.892
H19 -0.213 1.618 1.785
H20 1.546 1.568 1.975
H21 0.498 0.983 3.273
H22 -0.717 -1.141 2.954
H23 -0.425 -2.079 1.487
H24 -1.414 -0.613 1.414

Relaxed positions:
C1 -2.312 1.017 -1.104
C2 -0.989 1.025 -1.257
C3 -0.265 0.353 -2.380
C4 0.644 -0.770 -1.902
O5 1.666 -0.260 -1.060
Si6 1.850 -0.766 0.492
N7 0.667 -0.300 1.621
C8 0.621 1.032 2.187
C9 -0.534 -1.068 1.879
H10 -2.958 0.521 -1.818
H11 -2.787 1.511 -0.268
H12 -0.372 1.532 -0.525
H13 0.353 1.079 -2.912
H14 -0.984 -0.059 -3.092
H15 1.118 -1.251 -2.759
H16 0.047 -1.526 -1.380
H17 1.832 -2.244 0.495
H18 3.129 -0.164 0.892
H19 -0.213 1.618 1.785
H20 1.546 1.568 1.975
H21 0.498 0.983 3.273
H22 -0.717 -1.141 2.954
H23 -0.425 -2.079 1.487
H24 -1.414 -0.613 1.414

Forces:
C1 -1.3 -0.3 -0.5
C2 -1.4 -1.1 0.7
C3 0.0 0.2 -1.0
C4 -2.7 0.2 -2.2
O5 -3.4 -3.7 8.4
Si6 18.6 32.3 -5.8
N7 -176.4 -218.4 3.2
C8 730.7 463.0 -162.4
C9 -25.3 -162.3 -51.5
H10 0.0 -0.1 0.0
H11 0.5 0.0 0.0
H12 3.1 1.4 0.7
H13 0.1 -0.2 -0.1
H14 1.1 0.3 0.9
H15 0.3 -0.1 0.2
H16 -0.4 -0.7 -0.2
H17 -7.1 5.3 4.9
H18 -3.2 -0.7 2.5
H19 -190.9 61.9 -69.8
H20 -268.2 -109.0 79.0
H21 -64.7 -51.1 194.4
H22 4.2 -1.1 -1.6
H23 -18.1 -15.0 2.0
H24 4.2 -0.7 -1.8

Work:
C1 0.0
C2 0.0
C3 0.0
C4 0.0
O5 0.0
Si6 0.0
N7 0.0
C8 143.7
C9 0.0
H10 0.0
H11 0.0
H12 0.0
H13 0.0
H14 0.0
H15 0.0
H16 0.0
H17 0.0
H18 0.0
H19 0.0
H20 0.0
H21 0.0
H22 0.0
H23 0.0
H24 0.0

Sum of the work: 143.7 kJ/mol. Energy above the relaxed shape: 188.2 kJ/mol

O=[N+]([O-])c1ccc(CCF)cc1

Positions:
O1 -3.810 1.189 -1.628
N2 -3.050 1.629 -0.793
O3 -3.238 2.662 -0.106
C4 -1.623 1.184 -0.541
C5 -1.596 -0.030 -1.237
C6 -0.040 -0.904 -0.945
C7 0.883 -0.078 -0.090
C8 2.159 -0.822 0.108
C9 2.062 -1.826 1.269
F10 3.069 -2.155 1.330
C11 0.407 0.897 0.587
C12 -0.969 1.630 0.284
H13 -2.157 -0.688 -1.846
H14 0.218 -1.612 -1.400
H15 2.441 -1.246 -0.924
H16 2.828 -0.017 0.262
H17 1.737 -1.354 2.242
H18 1.337 -2.611 0.997
H19 1.170 1.531 1.305
H20 -1.227 2.520 0.882

Relaxed positions:
O1 -3.842 1.089 -1.461
N2 -3.074 1.635 -0.684
O3 -3.325 2.653 -0.055
C4 -1.752 1.025 -0.493
C5 -1.441 -0.130 -1.193
C6 -0.187 -0.694 -1.008
C7 0.741 -0.115 -0.142
C8 2.078 -0.765 0.088
C9 1.983 -1.766 1.223
F10 3.220 -2.357 1.425
C11 0.390 1.046 0.547
C12 -0.858 1.628 0.377
H13 -2.169 -0.561 -1.862
H14 0.078 -1.591 -1.551
H15 2.410 -1.283 -0.811
H16 2.827 -0.016 0.342
H17 1.690 -1.278 2.153
H18 1.269 -2.555 0.993
H19 1.104 1.505 1.218
H20 -1.143 2.529 0.897

Forces:
O1 39.5 -41.1 38.4
N2 46.6 436.4 144.4
O3 -132.5 -91.2 -79.3
C4 -1352.7 -1002.7 -1451.5
C5 838.6 -465.2 108.3
C6 -746.5 1588.4 677.0
C7 -151.7 -694.5 -424.4
C8 -235.0 191.1 -216.4
C9 -2484.5 983.7 -256.0
F10 2893.5 -1155.0 346.7
C11 -179.5 796.0 338.2
C12 1433.1 613.9 1456.8
H13 -116.9 57.5 -34.3
H14 336.8 -1021.7 -645.0
H15 -25.7 -4.6 180.4
H16 153.8 25.7 87.2
H17 -76.5 20.9 -69.7
H18 -62.9 -1.1 8.0
H19 -207.7 -161.3 -160.1
H20 30.0 -75.2 -48.6

Work:
O1 4.6
N2 8.6
O3 4.2
C4 132.1
C5 90.6
C6 200.3
C7 34.7
C8 17.1
C9 133.5
F10 351.6
C11 54.1
C12 146.7
H13 4.6
H14 14.4
H15 10.7
H16 3.4
H17 5.7
H18 2.1
H19 15.9
H20 0.6

Sum of the work: 1235.5 kJ/mol. Energy above the relaxed shape: 1124.6 kJ/mol

C=C[C@H](OC(C)=O)S/C=C/CCO

Positions:
C1 2.478 -1.986 1.183
C2 1.324 -2.311 1.762
C3 -0.017 -2.199 1.117
O4 0.153 -1.834 -0.241
C5 -0.905 -2.053 -1.062
C6 -0.672 -1.389 -2.384
O7 -1.874 -2.682 -0.738
S8 -1.060 -0.973 1.989
C9 -0.415 0.473 1.468
C10 -0.842 1.536 1.009
C11 -0.162 2.808 0.613
C12 -0.520 3.229 -0.798
O13 -0.074 2.217 -1.694
H14 2.516 -1.631 0.165
H15 3.407 -2.080 1.726
H16 1.295 -2.659 2.786
H17 -0.582 -3.129 1.193
H18 -0.584 -0.315 -2.221
H19 -1.497 -1.612 -3.050
H20 0.266 -1.738 -2.812
H21 0.879 0.463 1.607
H22 -1.918 1.489 0.881
H23 0.920 2.695 0.694
H24 -0.460 3.618 1.284
H25 -0.041 4.183 -1.028
H26 -1.603 3.360 -0.881
H27 -0.230 2.523 -2.589

Relaxed positions:
C1 2.478 -1.986 1.183
C2 1.324 -2.311 1.762
C3 -0.017 -2.199 1.117
O4 0.153 -1.834 -0.241
C5 -0.905 -2.053 -1.062
C6 -0.672 -1.389 -2.384
O7 -1.874 -2.682 -0.738
S8 -1.060 -0.973 1.989
C9 -0.199 0.471 1.491
C10 -0.842 1.536 1.009
C11 -0.162 2.808 0.613
C12 -0.520 3.229 -0.798
O13 -0.074 2.217 -1.694
H14 2.516 -1.631 0.165
H15 3.407 -2.080 1.726
H16 1.295 -2.659 2.786
H17 -0.582 -3.129 1.193
H18 -0.584 -0.315 -2.221
H19 -1.497 -1.612 -3.050
H20 0.266 -1.738 -2.812
H21 0.879 0.463 1.607
H22 -1.918 1.489 0.881
H23 0.920 2.695 0.694
H24 -0.460 3.618 1.284
H25 -0.041 4.183 -1.028
H26 -1.603 3.360 -0.881
H27 -0.230 2.523 -2.589

Forces:
C1 0.1 0.2 2.8
C2 1.3 1.7 1.0
C3 26.0 21.6 -19.4
O4 0.5 -1.2 5.8
C5 -3.3 0.4 -4.8
C6 -0.1 -1.4 0.5
O7 0.7 -1.1 0.2
S8 -179.5 -149.4 68.5
C9 914.2 -413.8 229.6
C10 -404.1 509.9 -238.0
C11 18.5 -20.7 7.2
C12 -3.4 -6.0 -1.3
O13 -0.3 1.2 1.4
H14 -0.6 0.9 -2.0
H15 -0.4 -0.3 0.2
H16 0.2 0.4 -0.7
H17 -5.2 7.8 4.9
H18 -0.3 0.4 0.1
H19 0.6 0.2 0.2
H20 0.0 0.2 0.2
H21 -325.8 -4.9 -34.0
H22 -40.6 64.1 -27.2
H23 2.3 -4.4 1.5
H24 -1.6 -5.6 2.1
H25 1.0 0.1 1.9
H26 0.0 -0.2 -0.1
H27 -0.2 -0.3 -0.7

Work:
C1 0.0
C2 0.0
C3 0.0
O4 0.0
C5 0.0
C6 0.0
O7 0.0
S8 0.0
C9 101.8
C10 0.0
C11 0.0
C12 0.0
O13 0.0
H14 0.0
H15 0.0
H16 0.0
H17 0.0
H18 0.0
H19 0.0
H20 0.0
H21 0.0
H22 0.0
H23 0.0
H24 0.0
H25 0.0
H26 0.0
H27 0.0

Sum of the work: 101.8 kJ/mol. Energy above the relaxed shape: 114.4 kJ/mol